**Enthalpies of isomers, calculated (gas phase, 298.15 K)**

C9H11F3O2 (±0.01 eV)

isomer: relative enthalpy (eV)
- C=C/C=C(/OC(F)(F)F)C(=O)C(C)C: 0.061
- C=C/C=C(\OC(F)(F)F)C(=O)C(C)C: 0.000

C9H17NOS (±0.02 eV)

- CS[C@@H]1CC(=O)N(C(C)(C)C)C1: 0.474
- OC[C@@]12CCC[C@@H]1CCNCS2: 1.250
- C1CO[C@@H]2CCNCC[C@@H]2SC1: 1.790
- CN(C)[C@@H]1C=CCC[C@H]1[S@@](C)=O: 2.572
- CNCC[C@@]1(C=O)CCCSC1: 1.381
- CS[C@@H]1CCCC[C@@H]1NC(C)=O: 0.179
- CS[C@@H]1CCN(C(C)C)C(=O)C1: 0.509
- CC(=O)N[C@@H]1CC[C@@H](C)C[C@@H]1S: 0.000
- C1CSCO[C@@H]2CCCN[C@@H]2C1: 1.616

C4H9N (±0.011 eV)

- C=CCNC: 0.656
- CCCC=N: 0.017
- C=CN(C)C: 0.589
- C/C=N/CC: 0.088
- CC/C=C/N: 0.114
- CC(C)=CN: 0.000

C9H16OS (±0.009 eV)

- C=C[C@@H](S/C=C\O)C(C)(C)C: 0.000
- C=C[C@@H](S/C=C/O)C(C)(C)C: 0.161

C8H13N (±0.008 eV)

- C[C@@H]1CCCC[C@@H]1C#N: 0.000
- C[C@@H]1CCCC[C@H]1C#N: 0.002

C11H18N4O3 (±0.03 eV)

- CC(C)OCc1c([N+](=O)[O-])nnnc1C(C)(C)C: 4.188
- CN(C)[C@@H]1CC[C@H]1OC(=O)c1nc(CCO)n[nH]1: 0.338
- CC(C)(CCCO)[C@@H](O)n1nnc(CO)c1C#N: 0.741
- COc1c(OC/C=N\O)cc(N(C)C)nc1CN: 2.190
- CNc1[nH]ncc1C(=O)O[C@@H]1CCCNCOC1: 0.000
- CCO[C@@H]1OCC[C@@H](C(=O)c2nc[nH]n2)[C@@H]1NC: 0.254

C11H14O2S (±0.03 eV)

- Cc1ccc(/C=C/CS(C)(=O)=O)cc1: 0.000
- C/C(=C\c1ccc(C)cc1)S(C)(=O)=O: 0.029
- COc1ccc(C/C(O)=C/SC)cc1: 0.286
- C[S@@](=O)/C=C(\O)CCc1ccccc1: 0.305
- CS(=O)(=O)/C=C/CCc1ccccc1: 0.267
- Cc1ccc(/C=C(\O)C[S@@](C)=O)cc1: 0.256
- Cc1ccc(C/C(O)=C/[S@@](C)=O)cc1: 0.260
- CS(=O)(=O)C/C=C/Cc1ccccc1: 0.172
- Cc1ccc(/C=C/[C@@H](O)[S@](C)=O)cc1: 0.524
- C#CCC(Cc1cccs1)(OC)OC: 2.150
- C[S@@](=O)[C@@H](O)/C=C/Cc1ccccc1: 0.708
- COc1ccc(/C=C(\C)[S@@](C)=O)cc1: 1.019

C16H26N4O3S (±0.015 eV)

- CO[C@@H]1C[C@@H](S(C)(=O)=O)[C@H]2CCCC[C@@H]2[C@@H]1CNc1cnncn1: 0.288
- CO[C@@H]1C[C@@H](S(C)(=O)=O)[C@@H]2CCCC[C@H]2[C@H]1CNc1cnncn1: 0.160
- CO[C@@H]1C[C@@H](S(C)(=O)=O)[C@H]2CCCC[C@H]2[C@H]1CNc1cnncn1: 0.545
- CO[C@@H]1C[C@@H](S(C)(=O)=O)[C@@H]2CCCC[C@H]2[C@@H]1CNc1cnncn1: 0.000